**Calculated vibrations (isolated molecules, harmonic)**

CCNS(=O)(=O)c1cccc(SC)c1, C9H13NO2S2

Frequencies (harmonic, cm-1): 22, 45, 53, 70, 116, 135, 165, 181, 226, 250, 260, 280, 300, 344, 357, 373, 433, 438, 485, 508, 576, 597, 629, 682, 699, 748, 801, 802, 821, 875, 904, 926, 964, 976, 990, 998, 1011, 1095, 1103, 1119, 1145, 1151, 1170, 1189, 1207, 1296, 1303, 1339, 1361, 1378, 1400, 1423, 1442, 1457, 1478, 1492, 1502, 1503, 1508, 1531, 1614, 1627, 3010, 3044, 3048, 3107, 3126, 3139, 3140, 3152, 3180, 3199, 3213, 3225, 3556
Zero-point energy: 134.4 kcal/mol
Entropy at 298.15 K (vibrations below 60 cm^-1 counted as 60): 511.8 J/(mol K)
Rotational constants (GHz): 0.783, 0.349, 0.307

NN1C=CNC=C1, C4H7N3

Frequencies (harmonic, cm-1): 86, 291, 319, 355, 470, 518, 534, 633, 654, 760, 762, 801, 911, 913, 940, 986, 1047, 1069, 1136, 1206, 1229, 1296, 1331, 1376, 1450, 1485, 1660, 1684, 1734, 3206, 3221, 3227, 3241, 3404, 3556, 3625
Zero-point energy: 73.1 kcal/mol
Entropy at 298.15 K (vibrations below 60 cm^-1 counted as 60): 328.2 J/(mol K)
Rotational constants (GHz): 5.161, 2.727, 1.961

OCC[C@@H]1CSC[C@@]2(OCc3cnncn3)[C@@H]1[C@@H]2S, C12H17N3O2S2

Frequencies (harmonic, cm-1): 14, 27, 38, 45, 63, 101, 116, 132, 160, 168, 183, 202, 205, 229, 249, 263, 285, 306, 327, 361, 364, 395, 452, 462, 474, 532, 537, 590, 676, 709, 729, 752, 770, 786, 803, 819, 846, 870, 894, 917, 924, 926, 956, 988, 990, 1010, 1016, 1029, 1043, 1054, 1068, 1087, 1090, 1107, 1131, 1133, 1154, 1174, 1191, 1207, 1248, 1250, 1256, 1261, 1266, 1281, 1298, 1314, 1319, 1326, 1336, 1345, 1389, 1400, 1411, 1449, 1458, 1464, 1469, 1477, 1481, 1496, 1536, 1573, 1602, 2701, 3012, 3020, 3021, 3026, 3046, 3052, 3067, 3068, 3081, 3104, 3120, 3142, 3152, 3206, 3227, 3857
Zero-point energy: 179.7 kcal/mol
Entropy at 298.15 K (vibrations below 60 cm^-1 counted as 60): 593.8 J/(mol K)
Rotational constants (GHz): 0.509, 0.169, 0.149

OCC[C@@H]1CSC[C@@]2(OCc3cnncn3)[C@H]1[C@@H]2S, C12H17N3O2S2

Frequencies (harmonic, cm-1): 21, 28, 37, 64, 82, 98, 111, 141, 157, 170, 191, 205, 210, 224, 254, 302, 322, 337, 358, 364, 374, 424, 460, 475, 513, 527, 587, 603, 634, 663, 685, 702, 733, 786, 789, 821, 844, 864, 904, 912, 922, 939, 945, 983, 988, 1008, 1016, 1029, 1044, 1053, 1068, 1081, 1100, 1108, 1130, 1138, 1140, 1173, 1175, 1221, 1232, 1248, 1248, 1256, 1261, 1279, 1302, 1306, 1312, 1321, 1327, 1342, 1360, 1392, 1411, 1453, 1459, 1469, 1474, 1481, 1486, 1493, 1526, 1576, 1602, 2670, 3009, 3018, 3028, 3058, 3061, 3064, 3070, 3080, 3099, 3117, 3129, 3139, 3166, 3206, 3225, 3850
Zero-point energy: 179.9 kcal/mol
Entropy at 298.15 K (vibrations below 60 cm^-1 counted as 60): 585.4 J/(mol K)
Rotational constants (GHz): 0.443, 0.216, 0.185

CCNC(=O)NCc1ccccc1, C10H14N2O

Frequencies (harmonic, cm-1): 20, 42, 46, 88, 104, 163, 185, 240, 293, 313, 348, 406, 411, 473, 477, 507, 549, 612, 629, 702, 714, 768, 776, 796, 832, 866, 910, 929, 940, 993, 1010, 1018, 1030, 1050, 1072, 1106, 1115, 1170, 1173, 1191, 1200, 1239, 1246, 1279, 1336, 1339, 1366, 1386, 1396, 1417, 1481, 1486, 1490, 1499, 1512, 1517, 1532, 1564, 1633, 1654, 1755, 3038, 3069, 3069, 3108, 3128, 3137, 3140, 3165, 3181, 3190, 3198, 3206, 3604, 3618
Zero-point energy: 144.7 kcal/mol
Entropy at 298.15 K (vibrations below 60 cm^-1 counted as 60): 470.6 J/(mol K)
Rotational constants (GHz): 2.082, 0.358, 0.338

CS(=O)(=O)CNC(=O)NCC(F)(F)F, C5H9F3N2O3S

Frequencies (harmonic, cm-1): 25, 32, 44, 66, 70, 94, 186, 199, 220, 246, 249, 282, 319, 343, 351, 379, 431, 459, 506, 534, 539, 542, 600, 674, 695, 700, 779, 790, 848, 888, 963, 971, 997, 1048, 1110, 1170, 1191, 1213, 1226, 1235, 1268, 1311, 1324, 1338, 1360, 1376, 1430, 1442, 1452, 1460, 1472, 1536, 1582, 1767, 3066, 3084, 3092, 3161, 3166, 3171, 3185, 3602, 3652
Zero-point energy: 103.7 kcal/mol
Entropy at 298.15 K (vibrations below 60 cm^-1 counted as 60): 515.3 J/(mol K)
Rotational constants (GHz): 1.273, 0.295, 0.278